## Proton affinities (calculated, gas phase, 298.15 K, from a machine-learned potential, ±0.5 kcal/mol)

### C=CCOc1cccc(O)c1

ion formed             atom  proton affinity (kcal/mol)
C=CC[OH+]c1cccc(O)c1   O     193.6
C=CCOc1cccc([OH2+])c1  O     181.0

### OCCC=C=CC1CCC1

ion formed           atom  proton affinity (kcal/mol)
[OH2+]CCC=C=CC1CCC1  O     198.2

### CSN1CC(OC(C)=O)CC1=O

ion formed                atom  proton affinity (kcal/mol)
CSN1CC(OC(C)=O)CC1=[OH+]  O     216.9
C[SH+]N1CC(OC(C)=O)CC1=O  S     202.4
CSN1CC(OC(C)=[OH+])CC1=O  O     199.6
CSN1CC([OH+]C(C)=O)CC1=O  O     177.6

### CC(=O)ON1CCC(S)CC1

ion formed               atom  proton affinity (kcal/mol)
CC(=O)O[NH+]1CCC(S)CC1   N     222.7
CC(=[OH+])ON1CCC(S)CC1   O     210.6
CC(=O)ON1CCC([SH2+])CC1  S     191.9
CC(=O)[OH+]N1CCC(S)CC1   O     183.5